Calculated electron affinities of radicals (isolated molecules, 298.15 K, ±1.8 kJ/mol):

radical: anion; electron affinity (kJ/mol)
CSCC(C)[O]: CSCC(C)[O-]; 215
CSCC(C)[S]: CSCC(C)[S-]; 223
CSC[C](C)S(C)(=O)=O: CSC[C-](C)S(C)(=O)=O; 198
[CH2]S(=O)(=O)C(C)CSC: [CH2-]S(=O)(=O)C(C)CSC; 235
[C]#CCCN=NC: [C-]#CCCN=NC; 289
[C]#CCN=NC: [C-]#CCN=NC; 299
CN=N[CH]C(=O)O: CN=N[CH-]C(=O)O; 250
CN=NCC([O])=O: CN=NCC(=O)[O-]; 353